**Geometry, computed (gas phase, Å, at the energy minimum)**

23
C11H9NO2
C 2.413 0.185 1.654
H -3.194 2.040 -2.446
C 2.853 -0.263 2.974
H -1.447 -1.740 0.224
C 3.501 0.982 0.934
C -2.813 1.208 -1.871
H 1.557 0.856 1.769
C -3.630 0.113 -1.601
H -0.852 2.075 -1.614
C 2.001 -0.970 0.779
H -4.648 0.093 -1.962
O 0.278 0.270 -0.216
C -3.133 -0.949 -0.858
N 3.185 -0.641 4.014
H 2.588 -1.875 0.809
H 0.690 -1.705 -0.722
C -1.824 -0.929 -0.382
H -3.764 -1.796 -0.631
H 3.175 1.355 -0.051
C -1.504 1.238 -1.412
C 0.983 -0.888 -0.075
O 4.605 1.174 1.361
C -1.020 0.164 -0.676
SMILES: N#C[C@@H](C=O)/C=C\Oc1ccccc1

17
C5H9ClO2
C 0.547 -0.756 -0.126
Cl 1.738 -0.116 2.745
H -0.214 -2.328 -1.235
C 1.745 0.929 1.292
O -0.662 0.957 1.131
H 0.563 1.370 -0.398
C 0.538 0.651 0.420
H -1.505 -0.822 -2.668
H 1.348 -1.396 0.223
H -0.713 0.349 1.876
C -0.349 -1.286 -0.964
H 2.670 0.728 0.758
H 1.730 1.954 1.648
O -1.707 0.728 -1.410
H -2.444 -1.204 -1.241
H -1.726 0.901 -0.461
C -1.558 -0.659 -1.591
SMILES: OC/C=C\[C@@H](O)CCl

11
C2H6N2O
O 0.869 1.392 -0.162
H -0.857 0.776 -2.037
N 1.446 -0.821 1.093
N 0.025 0.406 -0.204
C 0.258 -0.702 0.437
H -1.805 -0.281 -0.952
H 1.906 0.079 1.173
C -1.167 0.597 -1.011
H -1.686 1.474 -0.636
H -0.449 -1.511 0.394
H 1.460 -1.409 1.905
SMILES: C/[N+]([O-])=C/N

22
C10H8ClFO2
C 1.254 2.483 0.361
H 0.700 -1.992 -1.766
C -1.235 -2.585 -1.065
C -0.916 -0.605 0.867
Cl -3.658 -3.317 -0.136
C 0.091 -0.822 -0.074
H -2.853 -1.212 1.581
H 1.685 2.378 1.345
C -0.077 -1.813 -1.035
C 1.349 0.019 -0.039
C 0.929 3.854 -0.042
C -2.220 -2.356 -0.117
H 2.046 -0.879 1.532
C -2.071 -1.371 0.854
O 1.084 4.843 0.594
H -1.369 -3.357 -1.808
O 1.947 0.031 1.243
C 1.042 1.430 -0.429
H 0.612 1.564 -1.413
H -0.788 0.166 1.615
F 0.399 3.926 -1.285
H 2.048 -0.385 -0.782
SMILES: O=C(F)/C=C/[C@@H](O)c1ccc(Cl)cc1

22
C10H8ClFO2
Cl 2.578 -3.718 1.529
C 0.484 -1.176 -0.721
C -2.923 0.561 -1.167
C 0.005 1.300 -0.579
F -4.270 0.569 -1.246
H 0.944 -3.280 -0.746
C 1.436 0.078 1.100
C 0.662 0.037 -0.059
H -3.251 1.611 0.701
H 2.633 -1.053 2.490
C -2.476 1.306 0.015
C 1.072 -2.338 -0.235
C 2.029 -1.077 1.595
H 1.587 1.020 1.609
H -0.969 2.185 1.152
H -0.284 1.148 -1.618
O -2.286 -0.005 -1.994
C 1.838 -2.276 0.921
O 0.853 2.435 -0.445
H 1.657 2.261 -0.939
H -0.120 -1.212 -1.617
C -1.199 1.625 0.253
SMILES: O=C(F)/C=C\[C@@H](O)c1ccc(Cl)cc1

43
C15H19N5O2S2
C -0.668 0.126 2.959
N -0.640 -1.286 3.247
H -1.650 2.563 3.194
H 0.636 -1.855 -1.016
N -2.549 0.107 -4.484
H 3.803 -1.283 -0.109
H 1.420 1.800 0.744
C -0.719 -1.871 -3.917
C 0.786 -1.611 3.384
H -0.323 0.744 3.808
S 2.371 1.200 -1.794
H -0.077 -2.589 -3.416
C 1.005 -0.923 -1.421
H -1.167 -1.512 4.080
H 1.163 -1.393 4.388
C 2.169 -1.455 1.236
H -0.302 -1.636 -4.900
C 1.496 -0.694 2.364
C 2.976 -0.654 0.222
C 1.008 0.951 -2.799
O -3.404 1.192 -4.443
H 1.059 2.193 2.432
C 2.103 -0.272 -0.942
C -1.947 2.016 2.300
N -3.118 2.003 -3.381
C 0.365 -0.213 -2.480
H 0.745 1.665 -3.562
O 2.059 -2.653 1.100
H 0.965 -2.658 3.158
H -0.084 -0.220 0.957
N -0.824 -0.681 -3.081
H -1.706 1.877 -1.862
H 3.387 0.245 0.685
C 0.369 0.232 1.842
H -2.334 0.071 1.827
H 2.264 -0.088 2.853
S -0.815 2.508 0.938
H -2.930 2.360 1.991
N -1.985 0.607 2.614
C -2.124 1.450 -2.758
C -1.764 0.250 -3.448
C 0.688 1.682 1.540
H -1.709 -2.298 -4.052
SMILES: CN(c1csc(CC(=O)[C@@H]2CN[C@@H]3NCSC[C@H]32)c1)c1cnon1